Electron affinities of radicals (calculated, gas phase, 298.15 K, machine-learned potential, ±0.5 kcal/mol):

radical: anion; electron affinity (kcal/mol)
CC([O])C(O)CN: CC([O-])C(O)CN; 61.1
CC(O)C([O])CN: CC(O)C([O-])CN; 61.8
C=CCC([NH])CC#N: C=CCC([NH-])CC#N; 36.0
C=CCC(N)[CH]C#N: C=CCC(N)[CH-]C#N; 38.3
[CH2]C(=O)CSCN(C)C: [CH2-]C(=O)CSCN(C)C; 49.8
CC(=O)[CH]SCN(C)C: CC(=O)[CH-]SCN(C)C; 44.4
[C]#CC1CCCC1: [C-]#CC1CCCC1; 66.9
C1CC2OC[N]C2N1: C1CC2OC[N-]C2N1; 30.0
C1CC2OCNC2[N]1: C1CC2OCNC2[N-]1; 28.6